**Bond strengths (calculated, isolated molecules, 298.15 K, from a machine-learned potential, ±3 kJ/mol)**

O=[N+]([O-])C(Cl)CCOc1ccccc1

bond: radicals formed | bond dissociation enthalpy (kJ/mol)
C-N: O=[N+][O-] + Cl[CH]CCOc1ccccc1 | 229.3
C-O: [CH2]CC(Cl)[N+](=O)[O-] + phenoxy radical, [O]c1ccccc1 | 283.2
C-Cl: O=[N+]([O-])[CH]CCOc1ccccc1 + chlorine atom, [Cl] | 321.4
C-C: O=[N+]([O-])[CH]Cl + [CH2]COc1ccccc1 | 368.8
C-C: [CH2]C(Cl)[N+](=O)[O-] + [CH2]Oc1ccccc1 | 374.6
C-H: O=[N+]([O-])[C](Cl)CCOc1ccccc1 + hydrogen atom, [H] | 391.4
C-H: O=[N+]([O-])C(Cl)C[CH]Oc1ccccc1 + hydrogen atom, [H] | 401.4
C-H: O=[N+]([O-])C(Cl)[CH]COc1ccccc1 + hydrogen atom, [H] | 422.8
C-O: [O]CCC(Cl)[N+](=O)[O-] + phenyl radical, [c]1ccccc1 | 429.7
C-H: O=[N+]([O-])C(Cl)CCOc1[c]cccc1 + hydrogen atom, [H] | 471.1
C-H: O=[N+]([O-])C(Cl)CCOc1c[c]ccc1 + hydrogen atom, [H] | 471.4
C-H: O=[N+]([O-])C(Cl)CCOc1cc[c]cc1 + hydrogen atom, [H] | 476.3

O=[N+]([O-])C(Cl)CCc1ccc(C(F)(F)F)cc1

C-N: O=[N+][O-] + FC(F)(F)c1ccc(CC[CH]Cl)cc1 | 229.1
C-Cl: O=[N+]([O-])[CH]CCc1ccc(C(F)(F)F)cc1 + chlorine atom, [Cl] | 322.6
C-C: [CH2]C(Cl)[N+](=O)[O-] + [CH2]c1ccc(C(F)(F)F)cc1 | 332.6
C-C: O=[N+]([O-])[CH]Cl + [CH2]Cc1ccc(C(F)(F)F)cc1 | 368.8
C-H: O=[N+]([O-])C(Cl)C[CH]c1ccc(C(F)(F)F)cc1 + hydrogen atom, [H] | 372.7
C-H: O=[N+]([O-])[C](Cl)CCc1ccc(C(F)(F)F)cc1 + hydrogen atom, [H] | 390.0
C-H: O=[N+]([O-])C(Cl)[CH]Cc1ccc(C(F)(F)F)cc1 + hydrogen atom, [H] | 419.7
C-C: [CH2]CC(Cl)[N+](=O)[O-] + FC(F)(F)c1cc[c]cc1 | 436.5
C-C: O=[N+]([O-])C(Cl)CCc1cc[c]cc1 + F[C](F)F | 462.6
C-H: O=[N+]([O-])C(Cl)CCc1[c]cc(C(F)(F)F)cc1 + hydrogen atom, [H] | 472.9
C-H: O=[N+]([O-])C(Cl)CCc1c[c]c(C(F)(F)F)cc1 + hydrogen atom, [H] | 478.3
C-F: O=[N+]([O-])C(Cl)CCc1ccc([C](F)F)cc1 + fluorine atom, [F] | 498.7